# Vibrations (calculated, isolated molecules, harmonic)

## CN1[C@@](O)(Cl)C[C@H](NN)[C@]1(Cl)C(F)(F)F, C6H10Cl2F3N3O

Vibrational wavenumbers, cm⁻¹: 50, 86, 91, 106, 139, 149, 161, 177, 202, 210, 237, 259, 310, 314, 325, 340, 352, 362, 375, 437, 467, 468, 534, 564, 599, 610, 617, 662, 743, 791, 860, 887, 944, 961, 1030, 1047, 1103, 1108, 1142, 1151, 1182, 1192, 1210, 1217, 1255, 1267, 1295, 1317, 1325, 1334, 1363, 1391, 1416, 1463, 1488, 1507, 1516, 1518, 1684, 3044, 3077, 3115, 3127, 3168, 3182, 3490, 3522, 3595, 3832
Zero-point energy: 114.5 kcal/mol
Entropy at 298.15 K (vibrations below 60 cm^-1 counted as 60): 517.6 J/(mol K)
Rotational constants (GHz): 0.684, 0.421, 0.384

## CCc1[nH]cc(/N=C\c2ccc(F)cn2)c1O[C@@H](C=O)CC(F)F, C16H16F3N3O2

Vibrational wavenumbers, cm⁻¹: 13, 19, 29, 34, 51, 56, 64, 78, 84, 103, 118, 136, 147, 164, 186, 212, 218, 250, 284, 303, 338, 354, 382, 403, 406, 423, 429, 446, 450, 492, 522, 523, 557, 574, 607, 628, 647, 684, 716, 726, 736, 746, 749, 777, 794, 827, 829, 850, 884, 902, 928, 952, 960, 967, 983, 1020, 1023, 1038, 1075, 1080, 1092, 1121, 1132, 1133, 1145, 1177, 1222, 1237, 1252, 1262, 1264, 1289, 1293, 1296, 1304, 1342, 1358, 1359, 1398, 1400, 1410, 1416, 1419, 1421, 1430, 1434, 1466, 1491, 1503, 1507, 1511, 1515, 1560, 1629, 1640, 1642, 1679, 1775, 2975, 3033, 3038, 3040, 3066, 3097, 3102, 3117, 3122, 3124, 3129, 3188, 3207, 3220, 3277, 3685
Zero-point energy: 191.5 kcal/mol
Entropy at 298.15 K (vibrations below 60 cm^-1 counted as 60): 669.3 J/(mol K)
Rotational constants (GHz): 0.275, 0.214, 0.177

## CC(C)C(F)(F)c1cc(S(=O)(=O)Nc2ncns2)ccc1/C=N\O, C13H14F2N4O3S2

Vibrational wavenumbers, cm⁻¹: 13, 22, 32, 41, 48, 55, 71, 99, 113, 128, 138, 175, 209, 218, 228, 238, 252, 259, 271, 285, 301, 313, 330, 341, 364, 386, 412, 431, 453, 471, 499, 504, 528, 560, 571, 576, 607, 634, 648, 651, 666, 675, 687, 707, 750, 780, 809, 851, 881, 884, 905, 908, 922, 930, 934, 942, 950, 978, 995, 1027, 1052, 1112, 1116, 1141, 1165, 1195, 1197, 1204, 1220, 1245, 1276, 1284, 1308, 1308, 1314, 1342, 1349, 1369, 1386, 1393, 1410, 1428, 1434, 1439, 1472, 1498, 1500, 1513, 1518, 1525, 1554, 1608, 1648, 1691, 3044, 3051, 3061, 3123, 3127, 3129, 3141, 3209, 3213, 3223, 3226, 3232, 3576, 3834
Zero-point energy: 173.1 kcal/mol
Entropy at 298.15 K (vibrations below 60 cm^-1 counted as 60): 666.4 J/(mol K)
Rotational constants (GHz): 0.353, 0.120, 0.111